# Conformers, calculated (isolated molecules, atoms numbered as in the SMILES, hydrogens last, ±0.004 eV)

## CC(=O)O[SiH2]OCO

conformer	shape	relative energy (eV)
1	C1-C2-O4-Si5 -174°; C2-O4-Si5-O6 -69°; O4-Si5-O6-C7 73°; Si5-O6-C7-O8 36°; O6-C7-O8-H16 -79°; hydrogen bond O8-H···O3 1.99 Å	0.000
2	C1-C2-O4-Si5 -177°; C2-O4-Si5-O6 -66°; O4-Si5-O6-C7 101°; Si5-O6-C7-O8 89°; O6-C7-O8-H16 65°	0.116
3	C1-C2-O4-Si5 -172°; C2-O4-Si5-O6 58°; O4-Si5-O6-C7 45°; Si5-O6-C7-O8 -72°; O6-C7-O8-H16 -56°	0.143
4	C1-C2-O4-Si5 179°; C2-O4-Si5-O6 178°; O4-Si5-O6-C7 83°; Si5-O6-C7-O8 -48°; O6-C7-O8-H16 -63°	0.159
5	C1-C2-O4-Si5 -177°; C2-O4-Si5-O6 -178°; O4-Si5-O6-C7 -48°; Si5-O6-C7-O8 -51°; O6-C7-O8-H16 -69°	0.166

## CP(C)N1C[C@H](/C=N/O)S[C@@H]1C(F)(F)F

conformer	shape	relative energy (eV)
1	C1-P2-N4-C5 -98°; C5-C6-C7-N8 124°; C7-N8-O9-H26 -180°; S10-C11-C12-F13 57°	0.000
2	C1-P2-N4-C5 65°; C5-C6-C7-N8 123°; C7-N8-O9-H26 -179°; S10-C11-C12-F13 58°	0.012
3	C1-P2-N4-C5 -98°; C5-C6-C7-N8 8°; C7-N8-O9-H26 179°; S10-C11-C12-F13 -65°	0.088

## CP(C)N1C[C@H](/C=N\O)S[C@@H]1C(F)(F)F

conformer	shape	relative energy (eV)
1	C1-P2-N4-C5 161°; C5-C6-C7-N8 103°; C7-N8-O9-H26 178°; S10-C11-C12-F13 175°	0.000
2	C1-P2-N4-C5 -37°; C5-C6-C7-N8 90°; C7-N8-O9-H26 177°; S10-C11-C12-F13 58°	0.001
3	C1-P2-N4-C5 65°; C5-C6-C7-N8 100°; C7-N8-O9-H26 177°; S10-C11-C12-F13 177°	0.003
4	C1-P2-N4-C5 63°; C5-C6-C7-N8 85°; C7-N8-O9-H26 177°; S10-C11-C12-F13 -66°	0.164
5	C1-P2-N4-C5 166°; C5-C6-C7-N8 117°; C7-N8-O9-H26 177°; S10-C11-C12-F13 55°	0.168

## C=C[C@H]1CC[C@@H](Cl)C1

conformer	shape	relative energy (eV)
1	C1-C2-C3-C4 120°	0.000
2	C1-C2-C3-C4 121°	0.021
3	C1-C2-C3-C4 -124°	0.051
4	C1-C2-C3-C4 4°	0.056
5	C1-C2-C3-C4 6°	0.060

## C#CCc1cccc(/C=C/N(C)C)c1

conformer	shape	relative energy (eV)
1	C2-C3-C4-C5 -95°; C7-C8-C9-C10 160°; C9-C10-N11-C12 147°	0.000
2	C2-C3-C4-C5 111°; C7-C8-C9-C10 163°; C9-C10-N11-C12 8°	0.003
3	C2-C3-C4-C5 70°; C7-C8-C9-C10 -23°; C9-C10-N11-C12 146°	0.004
4	C2-C3-C4-C5 -87°; C7-C8-C9-C10 22°; C9-C10-N11-C12 -146°	0.005
5	C2-C3-C4-C5 86°; C7-C8-C9-C10 160°; C9-C10-N11-C12 7°	0.006

## C#CCc1cccc(/C=C\N(C)C)c1

conformer	shape	relative energy (eV)
1	C2-C3-C4-C5 -3°; C7-C8-C9-C10 -159°; C9-C10-N11-C12 -174°	0.000
2	C2-C3-C4-C5 13°; C7-C8-C9-C10 26°; C9-C10-N11-C12 -176°	0.007
3	C2-C3-C4-C5 -80°; C7-C8-C9-C10 -161°; C9-C10-N11-C12 -173°	0.021
4	C2-C3-C4-C5 -93°; C7-C8-C9-C10 -24°; C9-C10-N11-C12 -56°	0.026
5	C2-C3-C4-C5 25°; C7-C8-C9-C10 -134°; C9-C10-N11-C12 8°	0.040